Reaction thermochemistry (computed, gas phase, 298.15 K, machine-learned potential, ±0.6 kcal/mol):

reaction	type	heat of reaction (kcal/mol)	ΔG (kcal/mol)	log10 K
NCC1COC(CN)C1 + chlorine, ClCl ⇌ NCC1CC(C(N)Cl)CO1 + hydrogen chloride, Cl	chlorination of a saturated carbon	-36.3	-35.4	25.9